Geometry (computed, isolated molecules, Å, at the energy minimum):

C=CCC[C@H](C)Cl, C6H11Cl:

Rotational constants (GHz): 3.022, 1.321, 1.129

18
C6H11Cl
C -0.53 -1.00 -0.28
H 1.92 1.55 -0.32
H -2.13 -1.69 -1.55
H -0.56 1.18 1.48
H -0.93 -2.93 -1.17
H 0.52 -1.20 -0.10
H 3.11 0.75 1.63
H -0.29 0.69 -1.53
H 1.51 0.54 2.54
H -0.54 -1.64 -2.32
C 2.03 0.83 1.63
H -1.81 0.67 -0.64
C -1.07 -1.87 -1.40
Cl -1.35 -1.46 1.26
C -0.13 1.40 0.50
C 1.36 1.27 0.57
C -0.74 0.48 -0.55
H -0.39 2.43 0.25

C=CCC[C@H](Cl)c1ccc(F)cc1, C11H12ClF:

Rotational constants (GHz): 0.868, 0.476, 0.358

25
C11H12ClF
H 2.68 1.44 -0.22
C 1.44 -0.05 0.66
H -0.18 1.11 -1.28
H -1.27 3.50 1.32
H 1.18 0.56 1.52
C -1.86 -2.61 -0.22
H -1.78 2.11 0.21
H 1.01 2.28 -1.85
Cl 2.89 -1.00 1.17
H -0.64 -3.48 -1.75
C 1.83 0.83 -0.51
C 0.29 -0.98 0.36
F -2.90 -3.41 -0.51
H 1.00 3.37 0.46
C 0.67 1.73 -0.97
C 0.24 2.70 0.08
H 2.16 0.20 -1.34
C -0.70 -2.75 -0.96
H -0.96 -0.16 1.89
H -2.90 -1.63 1.36
H 1.30 -2.03 -1.22
C -1.98 -1.70 0.80
C -1.00 2.77 0.57
C -0.89 -0.88 1.09
C 0.38 -1.92 -0.66